**Conformers, computed (isolated molecules, atoms numbered as in the SMILES, hydrogens last, from a machine-learned potential, ±0.4 kJ/mol)**

**C=C[C@@H](S/C=C/N)c1ccc(OC)cc1**

conformer  shape                                                                                       relative energy (kJ/mol)
1          C1-C2-C3-S4 110°; C2-C3-S4-C5 -60°; C3-S4-C5-C6 -115°; C5-C6-N7-H22 -18°; C2-C3-C8-C9 121°  0.0
2          C1-C2-C3-S4 108°; C2-C3-S4-C5 173°; C3-S4-C5-C6 109°; C5-C6-N7-H22 -18°; C2-C3-C8-C9 -63°   1.2
3          C1-C2-C3-S4 109°; C2-C3-S4-C5 174°; C3-S4-C5-C6 114°; C5-C6-N7-H22 18°; C2-C3-C8-C9 120°    1.7
4          C1-C2-C3-S4 119°; C2-C3-S4-C5 68°; C3-S4-C5-C6 89°; C5-C6-N7-H22 -18°; C2-C3-C8-C9 159°     3.1
5          C1-C2-C3-S4 -11°; C2-C3-S4-C5 -69°; C3-S4-C5-C6 119°; C5-C6-N7-H22 -154°; C2-C3-C8-C9 132°  7.4

**CC(C)[C@@H](NO)[C@@H]1CC[C@@](OC(F)(F)F)(S(N)(=O)=O)S1**

conformer  shape                                                                                          relative energy (kJ/mol)
1          C1-C2-C4-N5 -80°; C2-C4-N5-O6 56°; C4-N5-O6-H30 131°; C2-C4-C7-C8 171°; C9-C10-O11-C12 -179°   0.0
2          C1-C2-C4-N5 59°; C2-C4-N5-O6 -80°; C4-N5-O6-H30 -124°; C2-C4-C7-C8 169°; C9-C10-O11-C12 -178°  4.3
3          C1-C2-C4-N5 64°; C2-C4-N5-O6 -161°; C4-N5-O6-H30 -129°; C2-C4-C7-C8 82°; C9-C10-O11-C12 -180°  6.8
4          C1-C2-C4-N5 63°; C2-C4-N5-O6 -162°; C4-N5-O6-H30 -129°; C2-C4-C7-C8 82°; C9-C10-O11-C12 -179°  7.8
5          C1-C2-C4-N5 177°; C2-C4-N5-O6 59°; C4-N5-O6-H30 -127°; C2-C4-C7-C8 -64°; C9-C10-O11-C12 66°    12.7

**CC(C)[C@@H](NO)[C@@H]1CC[C@](OC(F)(F)F)(S(N)(=O)=O)S1**

conformer  shape                                                                                                                             relative energy (kJ/mol)
1          C1-C2-C4-N5 -176°; C2-C4-N5-O6 76°; C4-N5-O6-H30 -123°; C2-C4-C7-C8 -162°; C9-C10-O11-C12 179°                                    0.0
2          C1-C2-C4-N5 -166°; C2-C4-N5-O6 -155°; C4-N5-O6-H30 -108°; C2-C4-C7-C8 -73°; C9-C10-O11-C12 -60°; hydrogen bond O6-H···O18 2.02 Å  2.9
3          C1-C2-C4-N5 173°; C2-C4-N5-O6 54°; C4-N5-O6-H30 124°; C2-C4-C7-C8 85°; C9-C10-O11-C12 179°                                        4.3
4          C1-C2-C4-N5 -65°; C2-C4-N5-O6 -80°; C4-N5-O6-H30 -122°; C2-C4-C7-C8 169°; C9-C10-O11-C12 177°                                     4.5
5          C1-C2-C4-N5 -68°; C2-C4-N5-O6 -76°; C4-N5-O6-H30 130°; C2-C4-C7-C8 -85°; C9-C10-O11-C12 -61°                                      6.1

**CC(C)[C@@H](NO)[C@H]1CC[C@](OC(F)(F)F)(S(N)(=O)=O)S1**

conformer  shape                                                                                           relative energy (kJ/mol)
1          C1-C2-C4-N5 167°; C2-C4-N5-O6 -55°; C4-N5-O6-H30 -127°; C2-C4-C7-C8 163°; C9-C10-O11-C12 179°   0.0
2          C1-C2-C4-N5 63°; C2-C4-N5-O6 -165°; C4-N5-O6-H30 -111°; C2-C4-C7-C8 142°; C9-C10-O11-C12 179°   0.1
3          C1-C2-C4-N5 -179°; C2-C4-N5-O6 -80°; C4-N5-O6-H30 -125°; C2-C4-C7-C8 179°; C9-C10-O11-C12 179°  4.9
4          C1-C2-C4-N5 57°; C2-C4-N5-O6 -90°; C4-N5-O6-H30 125°; C2-C4-C7-C8 55°; C9-C10-O11-C12 -54°      7.7
5          C1-C2-C4-N5 57°; C2-C4-N5-O6 -89°; C4-N5-O6-H30 126°; C2-C4-C7-C8 55°; C9-C10-O11-C12 -54°      10.0